Tautomeric equilibria, calculated (gas phase, 298.15 K, ±0.7 kcal/mol)

tautomer A: tautomer B; ΔH (A to B) (kcal/mol); ΔG (A to B) (kcal/mol)
COC(=O)C1=NC(=Cc2ccccc2)NC=C1: COC(=O)c1ccnc(Cc2ccccc2)n1; -18.7; -18.4
COC(=O)C1=CC=NC(=Cc2ccccc2)N1: COC(=O)c1ccnc(Cc2ccccc2)n1; -16.1; -15.9
O=C(C=CO)OCCc1ccccc1: O=CCC(=O)OCCc1ccccc1; 2.6; 1.9
c1ccc(Oc2cc[nH]n2)cc1: c1ccc(Oc2ccn[nH]2)cc1; 1.6; 1.5